# Calculated reaction enthalpies from bond strengths (isolated molecules, 298.15 K, bond dissociation enthalpies in kcal/mol, machine-learned potential, ±0.5 kcal/mol)

nitrocyclobutane (O=[N+]([O-])C1CCC1) + water (O) → O=[N+]([O-])C1(O)CCC1 + hydrogen ([H][H]): ΔH 13.2 kcal/mol
  broken: C-H in nitrocyclobutane (O=[N+]([O-])C1CCC1) 95.9, O-H in water (O) 118.6
  formed: C-O in O=[N+]([O-])C1(O)CCC1 97.2, H-H in hydrogen ([H][H]) 104.1